# Enthalpies of isomers of C8H7F3O4, computed (gas phase, 298.15 K, machine-learned potential, ±0.2 kcal/mol)

| isomer | relative enthalpy (kcal/mol) |
| --- | --- |
| C=C/C=C(\CC(=O)O)C(=O)OC(F)(F)F | 0.0 |
| C=C/C=C(/CC(=O)O)C(=O)OC(F)(F)F | 1.4 |